**Calculated reaction thermochemistry (isolated molecules, 298.15 K, ±2 kJ/mol)**

reaction	type	heat of reaction (kJ/mol)	Gibbs energy of reaction (kJ/mol)	log10 K
OCCc1csnn1 + ClCl (chlorine) = OC(Cl)Cc1csnn1 + Cl (hydrogen chloride)	chlorination of a saturated carbon	-145	-142	24.8
OCCc1csnn1 + C (methane) = CCO (ethanol) + Cc1csnn1	exchange of groups with methane	17	5	-0.8
OCCc1csnn1 + C (methane) = CCc1csnn1 + CO (methanol)	exchange of groups with methane	31	19	-3.3
OCCc1csnn1 = C=Cc1csnn1 + O (water)	loss of water	36	-12	2.0
OCCc1csnn1 + ClCl (chlorine) = OCCc1nnsc1Cl + Cl (hydrogen chloride)	chlorination of the aromatic ring	-99	-97	17.0
OCCc1csnn1 + O[N+](=O)[O-] (nitric acid) = O=[N+]([O-])c1snnc1CCO + O (water)	nitration of the aromatic ring with nitric acid	-83	-77	13.5
OCCc1csnn1 + ClCl (chlorine) = OCC(Cl)c1csnn1 + Cl (hydrogen chloride)	chlorination of a saturated carbon	-119	-116	20.2
OCCc1csnn1 = O=CCc1csnn1 + [H][H] (hydrogen)	loss of hydrogen from the alcohol	81	43	-7.5
CC(C)(CS)S(C)(=O)=O + C (methane) = CC (ethane) + CC(CS)S(C)(=O)=O	exchange of groups with methane	22	15	-2.6
CC(C)(CS)S(C)(=O)=O + ClCl (chlorine) = CC(C)(C(S)Cl)S(C)(=O)=O + Cl (hydrogen chloride)	chlorination of a saturated carbon	-104	-98	17.2
CC(C)(CS)S(C)(=O)=O + C (methane) = CC(C)(C)S(C)(=O)=O + CS (methanethiol)	exchange of groups with methane	10	1	-0.1
CC(C)(CS)S(C)(=O)=O + ClCl (chlorine) = CC(C)(CS)S(=O)(=O)CCl + Cl (hydrogen chloride)	chlorination of a saturated carbon	-90	-87	15.2
C=CCN1C=CCC1 + Cl (hydrogen chloride) = C=CCN1CCCC1Cl	addition of hydrogen chloride to the C=C bond	-76	-32	5.6
C=CCN1C=CCC1 + [H][H] (hydrogen) = C=CCN1CCCC1	hydrogenation of the C=C bond	-103	-68	11.9
C=CCN1C=CCC1 + Br (hydrogen bromide) = C=CCN1CCCC1Br	addition of hydrogen bromide to the C=C bond	-89	-45	7.9
C=CCN1C=CCC1 + [H][H] (hydrogen) = CCCN1C=CCC1	hydrogenation of the C=C bond	-127	-91	15.9
C=CCN1C=CCC1 + O (water) = C=CCN1CCC(O)C1	addition of water to the C=C bond	-31	16	-2.8
C=CCN1C=CCC1 + C (methane) = C=CC (propene) + CN1C=CCC1	exchange of groups with methane	16	8	-1.4
C=CCN1C=CCC1 + ClCl (chlorine) = C=CCN1C=CCC1Cl + Cl (hydrogen chloride)	chlorination of a saturated carbon	-145	-143	25.0
C=CCN1C=CCC1 + C=CC=C (1,3-butadiene) = C1=CCC(CN2C=CCC2)CC1	Diels-Alder reaction with 1,3-butadiene	-168	-106	18.6
C#CCB(C)C + [H][H] (hydrogen) = C=CCB(C)C	hydrogenation of the C#C bond to C=C	-161	-124	21.7
C#CCB(C)C + ClCl (chlorine) = C#CC(Cl)B(C)C + Cl (hydrogen chloride)	chlorination of a saturated carbon	-107	-104	18.2
C#CCB(C)C + ClCl (chlorine) = C#CCB(C)CCl + Cl (hydrogen chloride)	chlorination of a saturated carbon	-112	-109	19.0
C#CCB(C)C + C (methane) = C#C (acetylene) + CCB(C)C	exchange of groups with methane	41	41	-7.2